Computed isomers (gas phase, 298.15 K)

**C6H10N2O3S (±0.9 kJ/mol)**

isomer: ΔH relative to the lowest isomer listed (kJ/mol)
CS(=O)(=O)C[C@](N)(C#N)[C@@H]1CO1: 0.0
CS(=O)(=O)C[C@](N)(C#N)[C@H]1CO1: 8.7

**C5H6FNO (±0.8 kJ/mol)**

N#C[C@H]1C[C@H](F)CO1: 0.0
N#C[C@H]1C[C@@H](F)CO1: 3.2

**C16H10FN (±3 kJ/mol)**

N#Cc1ccc(C=C=Cc2ccc(F)cc2)cc1: 0.0
N#Cc1ccc(CC#Cc2ccc(F)cc2)cc1: 15.9
N#Cc1ccc(C#CCc2ccc(F)cc2)cc1: 19.6
N#Cc1ccc([C@H]2C=C2c2ccc(F)cc2)cc1: 73.2

**C8H15NOSi (±0.9 kJ/mol)**

C[Si](C)(C)C/C(O)=C/CC#N: 0.0
C[Si](C)(C)C/C(O)=C\CC#N: 1.2

**C15H11NO (±3 kJ/mol)**

N#Cc1cccc(C(=O)Cc2ccccc2)c1: 0.0
N#Cc1ccc([C@H]2O[C@@H]2c2ccccc2)cc1: 97.4
N#Cc1ccc([C@H]2[C@H]3[C@@H](c4ccco4)[C@@H]23)cc1: 274.5

**C12H20O2 (±1 kJ/mol)**

CC(=O)[C@H]1C[C@H](C(C)(C)C)CCC1=O: 0.0
CC(=O)[C@H]1C[C@@H](C(C)(C)C)CCC1=O: 0.4

**C6H7ClO (±0.8 kJ/mol)**

C=C(/C=C/Cl)C(C)=O: 0.0
C=C(/C=C\Cl)C(C)=O: 4.2

**C13H17N5O3 (±1.3 kJ/mol)**

CO[C@](O)(CO)[C@@H](C)c1nccnc1/C=C/n1ccnn1: 0.0
CO[C@](O)(CO)[C@H](C)c1nccnc1/C=C/n1ccnn1: 12.7
CO[C@](O)(CO)[C@@H](C)c1nccnc1/C=C\n1ccnn1: 23.4
CO[C@](O)(CO)[C@H](C)c1nccnc1/C=C\n1ccnn1: 29.2